## Enthalpies of isomers, computed (isolated molecules, 298.15 K, from a machine-learned potential, ±0.2 kcal/mol)

### C5H10BrNO2

| isomer | relative enthalpy (kcal/mol) |
| --- | --- |
| C[C@]1(O)CCO[C@@H](Br)N1 | 0.0 |
| C[C@]1(O)CCO[C@H](Br)N1 | 6.9 |

### C13H13NOS

| isomer | relative enthalpy (kcal/mol) |
| --- | --- |
| COc1ccc([C@H]2N[C@@H]2c2cccs2)cc1 | 0.0 |
| COc1ccc([C@H]2N[C@H]2c2cccs2)cc1 | 0.5 |

### C7H5F3O

| isomer | relative enthalpy (kcal/mol) |
| --- | --- |
| C#C/C=C/C=C/OC(F)(F)F | 0.7 |
| C#C/C=C/C=C\OC(F)(F)F | 0.5 |
| C#C/C=C\C=C/OC(F)(F)F | 0.0 |
| C#C/C=C\C=C\OC(F)(F)F | 0.4 |

### C12H12N2O2

| isomer | relative enthalpy (kcal/mol) |
| --- | --- |
| N#CCC[C@H](O)[C@H](O)c1ccc(C#N)cc1 | 0.8 |
| N#CCC[C@H](O)[C@@H](O)c1ccc(C#N)cc1 | 0.0 |

### C10H17NO3

| isomer | relative enthalpy (kcal/mol) |
| --- | --- |
| CC(=O)N[C@H]1CCC[C@@H](OC(C)=O)C1 | 0.0 |
| CC(=O)N[C@H]1CCC[C@H](OC(C)=O)C1 | 0.1 |

### C6H5NO4

| isomer | relative enthalpy (kcal/mol) |
| --- | --- |
| C#C[C@H]1C[C@H]([N+](=O)[O-])C(=O)O1 | 0.0 |
| C#C[C@H]1C[C@@H]([N+](=O)[O-])C(=O)O1 | 0.8 |